Conformers of N#Cc1cc2nc(C(=O)CF)nc(C(F)(F)F)c2cc1O, calculated (gas phase, atoms numbered as in the SMILES, hydrogens last, machine-learned potential, ±0.4 kJ/mol):

conformer  shape                                                                               ΔE (kJ/mol)
1          N6-C7-C8-O9 -180°; C7-C8-C10-F11 -180°; N12-C13-C14-F15 121°; C19-C20-O21-H26 180°  0.0
2          N6-C7-C8-O9 0°; C7-C8-C10-F11 -180°; N12-C13-C14-F15 0°; C19-C20-O21-H26 -180°      0.2
3          N6-C7-C8-O9 34°; C7-C8-C10-F11 45°; N12-C13-C14-F15 -120°; C19-C20-O21-H26 -180°    3.9
4          N6-C7-C8-O9 150°; C7-C8-C10-F11 -50°; N12-C13-C14-F15 0°; C19-C20-O21-H26 -180°     3.9
5          N6-C7-C8-O9 0°; C7-C8-C10-F11 -180°; N12-C13-C14-F15 121°; C19-C20-O21-H26 0°       6.9